Computed reaction thermochemistry (isolated molecules, 298.15 K, from a machine-learned potential, ±3 kJ/mol)

reaction: type; reaction enthalpy (kJ/mol); ΔG (kJ/mol)
CC(=O)OCNS(=O)(=O)COC(C)=O + methane (C) ⇌ ethane (CC) + CC(=O)OCS(=O)(=O)NCOC=O: exchange of groups with methane; 58; 52
CC(=O)OCNS(=O)(=O)COC(C)=O + water (O) ⇌ acetic acid (CC(=O)O) + CC(=O)OCS(=O)(=O)NCO: hydrolysis of the C(=O)-O bond; 15; 7
CC(=O)OCNS(=O)(=O)COC(C)=O + water (O) ⇌ acetic acid (CC(=O)O) + CC(=O)OCNS(=O)(=O)CO: hydrolysis of the C(=O)-O bond; 2; -6
CC(=O)OCNS(=O)(=O)COC(C)=O + chlorine (ClCl) ⇌ CC(=O)OCS(=O)(=O)NCOC(=O)CCl + hydrogen chloride (Cl): chlorination of a saturated carbon; -85; -84
CC(=O)OCNS(=O)(=O)COC(C)=O + chlorine (ClCl) ⇌ CC(=O)OCNS(=O)(=O)COC(=O)CCl + hydrogen chloride (Cl): chlorination of a saturated carbon; -96; -91
CC(=O)OCNS(=O)(=O)CS(C)(=O)=O + chlorine (ClCl) ⇌ CS(=O)(=O)CS(=O)(=O)NCOC(=O)CCl + hydrogen chloride (Cl): chlorination of a saturated carbon; -85; -82
CC(=O)OCNS(=O)(=O)CS(C)(=O)=O + methane (C) ⇌ ethane (CC) + CS(=O)(=O)CS(=O)(=O)NCOC=O: exchange of groups with methane; 57; 52
CC(=O)OCNS(=O)(=O)CS(C)(=O)=O + chlorine (ClCl) ⇌ CC(=O)OC(Cl)NS(=O)(=O)CS(C)(=O)=O + hydrogen chloride (Cl): chlorination of a saturated carbon; -97; -94
CC(=O)OCNS(=O)(=O)CS(C)(=O)=O + water (O) ⇌ acetic acid (CC(=O)O) + CS(=O)(=O)CS(=O)(=O)NCO: hydrolysis of the C(=O)-O bond; 20; 11
CC(=O)OCNS(C)(=O)=O + methane (C) ⇌ ethane (CC) + CS(=O)(=O)NCOC=O: exchange of groups with methane; 47; 46
CC(=O)OCNS(C)(=O)=O + chlorine (ClCl) ⇌ CC(=O)OCNS(=O)(=O)CCl + hydrogen chloride (Cl): chlorination of a saturated carbon; -98; -96
CC(=O)OCNS(C)(=O)=O + water (O) ⇌ acetic acid (CC(=O)O) + CS(=O)(=O)NCO: hydrolysis of the C(=O)-O bond; 5; -2
CC(=O)OCNS(C)(=O)=O + chlorine (ClCl) ⇌ CC(=O)OC(Cl)NS(C)(=O)=O + hydrogen chloride (Cl): chlorination of a saturated carbon; -114; -111